**Reaction enthalpies from bond strengths (calculated, isolated molecules, 298.15 K, bond dissociation enthalpies in kJ/mol, ±1.9 kJ/mol)**

COC=CCC(C)=O + Cl -> CC(=O)CC=COCCl + [H][H]; broken C-H in COC=CCC(C)=O 409, Cl-H in Cl 431; formed C-Cl in CC(=O)CC=COCCl 347, H-H in [H][H] 435; ΔH 840 - 782 = 58 kJ/mol

COC=CF + ClCl -> FC=COCCl + Cl; broken C-H in COC=CF 408, Cl-Cl in ClCl 242; formed C-Cl in FC=COCCl 345, H-Cl in Cl 431; ΔH 650 - 776 = -126 kJ/mol

COC=COCF + [H][H] -> CO + C=COCF; broken O-C in COC=COCF 408, H-H in [H][H] 435; formed O-H in CO 438, C-H in C=COCF 475; ΔH 843 - 913 = -70 kJ/mol

COC=COCc1ccc([N+](=O)[O-])cc1 + C -> CCc1ccc([N+](=O)[O-])cc1 + COC=CO; broken C-O in COC=COCc1ccc([N+](=O)[O-])cc1 176, C-H in C 438; formed C-C in CCc1ccc([N+](=O)[O-])cc1 323, O-H in COC=CO 327; ΔH 614 - 650 = -36 kJ/mol